Calculated vibrations of Cc1cccc(Cl)c1C(=O)[C@@H](CC(C)(C)C)c1cnco1, C17H20ClNO2 (gas phase, harmonic):

Vibrational wavenumbers, cm⁻¹: 20, 25, 38, 51, 68, 81, 97, 105, 123, 138, 165, 184, 212, 221, 242, 251, 279, 284, 294, 303, 325, 349, 379, 380, 409, 427, 436, 460, 509, 521, 555, 589, 627, 657, 680, 699, 742, 756, 787, 797, 844, 846, 867, 880, 913, 919, 936, 940, 951, 954, 961, 973, 992, 1001, 1022, 1044, 1061, 1065, 1099, 1110, 1116, 1145, 1170, 1182, 1201, 1213, 1234, 1252, 1261, 1279, 1292, 1298, 1306, 1312, 1360, 1362, 1390, 1402, 1403, 1416, 1431, 1463, 1480, 1486, 1490, 1493, 1494, 1497, 1509, 1513, 1516, 1526, 1546, 1612, 1632, 1642, 1765, 3021, 3024, 3029, 3038, 3042, 3081, 3094, 3097, 3099, 3100, 3103, 3106, 3114, 3115, 3143, 3184, 3201, 3217, 3269, 3284
Zero-point energy: 883.4 kJ/mol
Entropy at 298.15 K (vibrations below 60 cm^-1 counted as 60): 626.2 J/(mol K)
Rotational constants (GHz): 0.405, 0.240, 0.180